## Conformers, computed (isolated molecules, atoms numbered as in the SMILES, hydrogens last, machine-learned potential, ±0.4 kJ/mol)

### COC(=O)[C@]12CCC[C@@H]1CCC2

conformer  shape                             energy above the lowest (kJ/mol)
1          C1-O2-C3-O4 -1°; O2-C3-C5-C6 17°  0.00
2          C1-O2-C3-O4 0°; O2-C3-C5-C6 -69°  2.36
3          C1-O2-C3-O4 0°; O2-C3-C5-C6 111°  8.18

### COC(=O)[C@@]12CCC[C@@H]1CCO2

conformer  shape                             energy above the lowest (kJ/mol)
1          C1-O2-C3-O4 1°; O2-C3-C5-C6 137°  0.00
2          C1-O2-C3-O4 0°; O2-C3-C5-C6 -52°  0.73
3          C1-O2-C3-O4 1°; O2-C3-C5-C6 165°  6.43
4          C1-O2-C3-O4 1°; O2-C3-C5-C6 -46°  7.78
5          C1-O2-C3-O4 1°; O2-C3-C5-C6 -33°  8.30